## Tautomeric equilibria (calculated, isolated molecules, 298.15 K, ±2 kJ/mol)

| tautomer A | tautomer B | ΔH (A to B) (kJ/mol) | ΔG (A to B) (kJ/mol) |
| --- | --- | --- | --- |
| CC(=O)N=c1cnc(N(C)C)c[nH]1 | CC(=O)Nc1cnc(N(C)C)cn1 | -46 | -50 |
| CC(O)=Nc1cnc(N(C)C)cn1 | CC(=O)Nc1cnc(N(C)C)cn1 | -23 | -27 |
| C=C(O)Nc1cnc(N(C)C)cn1 | CC(=O)Nc1cnc(N(C)C)cn1 | -96 | -100 |
| C=C(O)N=c1cnc(N(C)C)c[nH]1 | CC(=O)Nc1cnc(N(C)C)cn1 | -156 | -162 |